Conformers, computed (gas phase, atoms numbered as in the SMILES, hydrogens last, ±0.004 eV)

NC[C@H](CCC(=O)O)[C@H]1CO1:

conformer: shape | energy above the lowest (eV)
1: H12-N1-C2-C3 -84°; N1-C2-C3-C4 61°; C2-C3-C4-C5 66°; C3-C4-C5-C6 -83°; C4-C5-C6-O7 -24°; hydrogen bond N1-H···O7 2.17 Å | 0.000
2: H12-N1-C2-C3 -164°; N1-C2-C3-C4 67°; C2-C3-C4-C5 -178°; C3-C4-C5-C6 -64°; C4-C5-C6-O7 -18° | 0.024
3: H12-N1-C2-C3 -82°; N1-C2-C3-C4 58°; C2-C3-C4-C5 173°; C3-C4-C5-C6 -67°; C4-C5-C6-O7 -21° | 0.031
4: H12-N1-C2-C3 -161°; N1-C2-C3-C4 -61°; C2-C3-C4-C5 179°; C3-C4-C5-C6 80°; C4-C5-C6-O7 29° | 0.040
5: H12-N1-C2-C3 -74°; N1-C2-C3-C4 -65°; C2-C3-C4-C5 171°; C3-C4-C5-C6 73°; C4-C5-C6-O7 -135° | 0.043

NC[C@H](CCC(=O)O)[C@@H]1CO1:

1: H12-N1-C2-C3 -59°; N1-C2-C3-C4 -174°; C2-C3-C4-C5 177°; C3-C4-C5-C6 -66°; C4-C5-C6-O7 -9° | 0.000
2: H12-N1-C2-C3 -172°; N1-C2-C3-C4 -172°; C2-C3-C4-C5 -179°; C3-C4-C5-C6 84°; C4-C5-C6-O7 17° | 0.017
3: H12-N1-C2-C3 -157°; N1-C2-C3-C4 65°; C2-C3-C4-C5 178°; C3-C4-C5-C6 -63°; C4-C5-C6-O7 -89°; hydrogen bond O8-H···O11 1.81 Å | 0.026
4: H12-N1-C2-C3 59°; N1-C2-C3-C4 -174°; C2-C3-C4-C5 174°; C3-C4-C5-C6 -177°; C4-C5-C6-O7 -5° | 0.036
5: H12-N1-C2-C3 63°; N1-C2-C3-C4 -63°; C2-C3-C4-C5 175°; C3-C4-C5-C6 -179°; C4-C5-C6-O7 -3° | 0.040

NC[C@H](CCC(=O)O)Oc1ccccc1:

1: H16-N1-C2-C3 52°; N1-C2-C3-C4 61°; C2-C3-C4-C5 65°; C3-C4-C5-C6 67°; C4-C5-C6-O7 11° | 0.000
2: H16-N1-C2-C3 61°; N1-C2-C3-C4 -73°; C2-C3-C4-C5 175°; C3-C4-C5-C6 -71°; C4-C5-C6-O7 -10° | 0.006
3: H16-N1-C2-C3 -63°; N1-C2-C3-C4 -175°; C2-C3-C4-C5 78°; C3-C4-C5-C6 179°; C4-C5-C6-O7 -1° | 0.039
4: H16-N1-C2-C3 -178°; N1-C2-C3-C4 62°; C2-C3-C4-C5 -81°; C3-C4-C5-C6 -177°; C4-C5-C6-O7 1° | 0.057
5: H16-N1-C2-C3 53°; N1-C2-C3-C4 63°; C2-C3-C4-C5 -177°; C3-C4-C5-C6 73°; C4-C5-C6-O7 -132° | 0.062

NC[C@H](CCC(=O)O)c1ccc(C(F)(F)F)cc1:

1: H19-N1-C2-C3 77°; N1-C2-C3-C4 64°; C2-C3-C4-C5 177°; C3-C4-C5-C6 -67°; C4-C5-C6-O7 -8° | 0.000
2: H19-N1-C2-C3 60°; N1-C2-C3-C4 -177°; C2-C3-C4-C5 175°; C3-C4-C5-C6 -179°; C4-C5-C6-O7 -4° | 0.016
3: H19-N1-C2-C3 -176°; N1-C2-C3-C4 -176°; C2-C3-C4-C5 177°; C3-C4-C5-C6 -68°; C4-C5-C6-O7 -9° | 0.031
4: H19-N1-C2-C3 -75°; N1-C2-C3-C4 -64°; C2-C3-C4-C5 173°; C3-C4-C5-C6 177°; C4-C5-C6-O7 -9° | 0.045
5: H19-N1-C2-C3 80°; N1-C2-C3-C4 -64°; C2-C3-C4-C5 175°; C3-C4-C5-C6 -62°; C4-C5-C6-O7 104° | 0.056

NC[C@H](CCCO)[N+](=O)[O-]:

1: H11-N1-C2-C3 -67°; N1-C2-C3-C4 177°; C2-C3-C4-C5 -173°; C3-C4-C5-C6 -71°; C4-C5-C6-O7 59°; hydrogen bond O7-H···O9 2.24 Å | 0.000
2: H11-N1-C2-C3 -169°; N1-C2-C3-C4 43°; C2-C3-C4-C5 57°; C3-C4-C5-C6 66°; C4-C5-C6-O7 -71° | 0.050
3: H11-N1-C2-C3 -67°; N1-C2-C3-C4 176°; C2-C3-C4-C5 -179°; C3-C4-C5-C6 -180°; C4-C5-C6-O7 178° | 0.075
4: H11-N1-C2-C3 -171°; N1-C2-C3-C4 42°; C2-C3-C4-C5 59°; C3-C4-C5-C6 175°; C4-C5-C6-O7 -64° | 0.078
5: H11-N1-C2-C3 -176°; N1-C2-C3-C4 44°; C2-C3-C4-C5 176°; C3-C4-C5-C6 179°; C4-C5-C6-O7 176° | 0.116

NC[C@H](CCCl)C1CC1:

1: H10-N1-C2-C3 -173°; N1-C2-C3-C4 56°; C2-C3-C4-C5 51°; C3-C4-C5-Cl6 58°; C2-C3-C7-C8 -149° | 0.000
2: H10-N1-C2-C3 64°; N1-C2-C3-C4 -64°; C2-C3-C4-C5 176°; C3-C4-C5-Cl6 -64°; C2-C3-C7-C8 -77° | 0.022
3: H10-N1-C2-C3 -60°; N1-C2-C3-C4 -65°; C2-C3-C4-C5 70°; C3-C4-C5-Cl6 60°; C2-C3-C7-C8 -82° | 0.036
4: H10-N1-C2-C3 -74°; N1-C2-C3-C4 -65°; C2-C3-C4-C5 170°; C3-C4-C5-Cl6 -179°; C2-C3-C7-C8 -77° | 0.050
5: H10-N1-C2-C3 59°; N1-C2-C3-C4 64°; C2-C3-C4-C5 173°; C3-C4-C5-Cl6 -179°; C2-C3-C7-C8 -143° | 0.064